Geometry (calculated, gas phase, Å, at the energy minimum)

25
C7H14N2SSi
C 1.1030 -0.6153 -3.5123
H -3.1149 -0.3701 0.3910
H 1.0468 -0.9700 -4.5321
H -1.0300 -1.1095 2.2234
H -1.2107 2.4959 -0.3135
N 2.2453 -0.1240 -3.0725
Si -0.7122 0.1210 0.1203
H 0.1671 2.3299 0.7784
C -0.1519 -0.8713 1.6164
C -0.8186 1.9345 0.5353
S 2.0553 0.3290 -1.5030
H -2.7559 0.0123 -1.2913
N 1.9948 0.2740 1.6172
H -2.3569 -1.5801 -0.6408
H 2.4937 -0.5374 1.2736
H 1.1914 -0.7695 3.3124
H -1.4808 2.1065 1.3858
C 0.0349 -0.6322 -2.5839
H -0.9552 -0.9985 -2.8083
C 0.4127 -0.1179 -1.3593
H 2.6641 0.8239 2.1393
H 0.2516 -1.8312 1.2785
C -2.3880 -0.5143 -0.4101
C 0.8804 -0.1444 2.4684
H 0.4339 0.7588 2.8870
SMILES: C[Si](C)(CCN)c1ccns1

36
C10H21NO3Si
Si 0.2468 -0.0489 -1.6337
C 3.0843 0.4667 -1.3406
C -0.9014 -0.8324 2.2845
H 2.9496 1.4492 -1.8034
C -0.2710 -1.2526 0.9516
C -1.6514 0.6282 0.4451
O 2.9271 0.5723 0.0778
H -0.5671 -2.3474 -2.0566
H 0.4944 2.4070 -1.9170
C 2.0553 -0.5138 -1.8668
H -1.1163 1.8823 -2.3921
H -2.5996 1.6440 4.6228
H 0.2479 1.6206 -3.4777
H -2.3787 0.2203 -0.2603
C -0.7820 -1.3638 -2.4776
H 0.4823 0.7123 0.6684
C -2.0843 1.2863 2.8648
H 1.7517 -1.2087 1.2076
O -1.6812 2.4095 2.7057
O -2.6338 0.8810 4.0326
H -0.9642 -1.9423 0.4545
H 2.2172 -0.6270 -2.9443
H 2.2238 -1.4930 -1.4144
H -0.5661 -1.4043 -3.5463
H 1.0614 -2.6079 1.7162
H -1.8507 -1.1748 -2.3637
H -1.2811 -1.6668 2.8729
H 4.0962 0.1227 -1.5712
H -1.6838 1.7127 0.3688
H -0.1359 -0.3220 2.8749
C -0.2499 0.0637 0.1731
H 3.5863 1.1855 0.4067
C -0.0585 1.6179 -2.4301
N 1.0326 -1.8930 1.0017
C -2.0171 0.1601 1.8733
H -2.9828 -0.3440 1.8930
SMILES: C[Si](C)(CCO)[C@H]1C[C@H](C(=O)O)C[C@@H]1N